# Reaction energies, computed (gas phase, 298.15 K, ±3 kJ/mol)

| reaction | type | reaction enthalpy (kJ/mol) |
| --- | --- | --- |
| Clc1ccc(C2C=CCCC2)cc1 + water (O) -> OC1CCCCC1c1ccc(Cl)cc1 | addition of water to the C=C bond | -49 |
| Clc1ccc(C2C=CCCC2)cc1 + hydrogen bromide (Br) -> Clc1ccc(C2CCCCC2Br)cc1 | addition of hydrogen bromide to the C=C bond | -75 |
| Clc1ccc(C2C=CCCC2)cc1 + chlorine (ClCl) -> Clc1ccc(C2C=CCCC2)c(Cl)c1 + hydrogen chloride (Cl) | chlorination of the aromatic ring | -122 |
| Clc1ccc(C2C=CCCC2)cc1 + hydrogen ([H][H]) -> (4-chlorophenyl)cyclohexane (Clc1ccc(C2CCCCC2)cc1) | hydrogenation of the C=C bond | -118 |
| Clc1ccc(C2C=CCCC2)cc1 + water (O) -> OC1CCCC(c2ccc(Cl)cc2)C1 | addition of water to the C=C bond | -44 |
| Clc1ccc(C2C=CCCC2)cc1 + nitric acid (O[N+](=O)[O-]) -> O=[N+]([O-])c1cc(Cl)ccc1C1C=CCCC1 + water (O) | nitration of the aromatic ring with nitric acid | -112 |
| Clc1ccc(C2C=CCCC2)cc1 + hydrogen bromide (Br) -> Clc1ccc(C2CCCC(Br)C2)cc1 | addition of hydrogen bromide to the C=C bond | -76 |
| Clc1ccc(C2C=CCCC2)cc1 + nitric acid (O[N+](=O)[O-]) -> O=[N+]([O-])c1cc(C2C=CCCC2)ccc1Cl + water (O) | nitration of the aromatic ring with nitric acid | -100 |
| Clc1ccc(C2CC=CCC2)cc1 + chlorine (ClCl) -> Clc1ccc(C2CC=CCC2)c(Cl)c1 + hydrogen chloride (Cl) | chlorination of the aromatic ring | -120 |
| Clc1ccc(C2CC=CCC2)cc1 + chlorine (ClCl) -> Clc1ccc(C2CC=CCC2)cc1Cl + hydrogen chloride (Cl) | chlorination of the aromatic ring | -115 |
| Clc1ccc(C2CC=CCC2)cc1 + hydrogen ([H][H]) -> (4-chlorophenyl)cyclohexane (Clc1ccc(C2CCCCC2)cc1) | hydrogenation of the C=C bond | -118 |
| Clc1ccc(C2CC=CCC2)cc1 + chlorine (ClCl) -> Clc1ccc(C2CCC=CC2Cl)cc1 + hydrogen chloride (Cl) | chlorination of a saturated carbon | -128 |
| Clc1ccc(C2CC=CCC2)cc1 + hydrogen bromide (Br) -> Clc1ccc(C2CCCC(Br)C2)cc1 | addition of hydrogen bromide to the C=C bond | -76 |
| Clc1ccc(C2CC=CCC2)cc1 + hydrogen chloride (Cl) -> Clc1ccc(C2CCC(Cl)CC2)cc1 | addition of hydrogen chloride to the C=C bond | -68 |
| Clc1ccc(C2CC=CCC2)cc1 + water (O) -> OC1CCC(c2ccc(Cl)cc2)CC1 | addition of water to the C=C bond | -44 |
| Clc1ccc(C2CC=CCC2)cc1 + hydrogen bromide (Br) -> Clc1ccc(C2CCC(Br)CC2)cc1 | addition of hydrogen bromide to the C=C bond | -76 |
| FC(F)(F)C1C=CCCC1 + water (O) -> OC1CCCCC1C(F)(F)F | addition of water to the C=C bond | -43 |
| FC(F)(F)C1C=CCCC1 + hydrogen chloride (Cl) -> FC(F)(F)C1CCCC(Cl)C1 | addition of hydrogen chloride to the C=C bond | -70 |
| FC(F)(F)C1C=CCCC1 + hydrogen ([H][H]) -> trifluoromethylcyclohexane (FC(F)(F)C1CCCCC1) | hydrogenation of the C=C bond | -122 |
| FC(F)(F)C1C=CCCC1 + chlorine (ClCl) -> FC(F)(F)C1C=CCCC1Cl + hydrogen chloride (Cl) | chlorination of a saturated carbon | -122 |
| FC(F)(F)C1C=CCCC1 + hydrogen bromide (Br) -> FC(F)(F)C1CCCCC1Br | addition of hydrogen bromide to the C=C bond | -63 |
| FC(F)(F)C1C=CCCC1 + bromine (BrBr) -> FC(F)(F)C1CCCC(Br)C1Br | addition of bromine to the C=C bond | -105 |
| FC(F)(F)C1C=CCCC1 + water (O) -> OC1CCCC(C(F)(F)F)C1 | addition of water to the C=C bond | -47 |
| FC(F)(F)C1C=CCCC1 + chlorine (ClCl) -> FC(F)(F)C1C=CCC(Cl)C1 + hydrogen chloride (Cl) | chlorination of a saturated carbon | -130 |